Computed bonds broken and formed (gas phase, 298.15 K, bond dissociation enthalpies in kJ/mol, machine-learned potential, ±2 kJ/mol)

CC(CC#N)N=[N+]=[N-] + chloromethane (CCl) -> methane (C) + CC(N=[N+]=[N-])C(Cl)C#N
Broken: H-C in CC(CC#N)N=[N+]=[N-] 396, C-Cl in chloromethane (CCl) 350
Formed: H-C in methane (C) 438, C-Cl in CC(N=[N+]=[N-])C(Cl)C#N 303
ΔH = 746 - 741 = 5 kJ/mol